# Computed bonds broken and formed (gas phase, 298.15 K, bond dissociation enthalpies in kJ/mol, ±2 kJ/mol)

C#CC=CNC(C=C)NC(C)=O + BrBr -> C=CC(NC=CBr)NC(C)=O + C#CBr
Broken: C-C in C#CC=CNC(C=C)NC(C)=O 601.2, Br-Br in BrBr 192.5
Formed: C-Br in C=CC(NC=CBr)NC(C)=O 353.0, C-Br in C#CBr 398.6
ΔH = 793.7 - 751.6 = 42.1 kJ/mol